# Binding of pairs of molecules (computed, isolated molecules, best geometry found, against the relaxed molecules far apart, ±0.4 kJ/mol)

| pair | binding energy (kJ/mol) | closest contact |
| --- | --- | --- |
| ethanol, CCO with bromine, BrBr | 22.7 | O···Br 2.67 Å |
| chloroform, ClC(Cl)Cl with ammonia, N | 22.4 | H···N 2.17 Å |
| COC1=CCC1 with trimethylamine, CN(C)C | 15.8 | H···N 2.53 Å |
| CC[C@@H](N)Cl with 2-pyridone, O=c1cccc[nH]1 | 48.6 | H···O 1.94 Å |
| COCC1C=C1 with hydrogen fluoride, F | 45.2 | O···H 1.63 Å |
| chlorine, ClCl with chlorine, ClCl | 6.6 | Cl···Cl 3.28 Å |